Cube of single atoms of S, S19, computed:

Start (Å):
S (0.05, 0.10, 0.06); S (2.19, 0.04, -0.01); S (4.23, -0.03, 0.08); S (4.51, 1.88, -0.09); S (4.54, 4.13, -0.04); S (2.88, 4.50, 0.09); S (0.73, 4.48, -0.18); S (-0.09, 3.03, 0.00); S (-0.11, 0.06, 3.32); S (3.10, -0.02, 4.54); S (4.55, 0.75, 4.50); S (4.50, 2.99, 4.67); S (4.02, 4.59, 4.62); S (1.90, 4.57, 4.50); S (0.01, 4.30, 4.68); S (0.01, 2.20, 4.47); S (4.48, 0.07, 2.27); S (4.57, 4.56, 2.26); S (-0.04, 4.66, 2.30)

Relaxed: S5, S4, 2 S3 and 2 S2
Energy released: 2029 kJ/mol, ±2%

Heated to 2200 K, 1.5 ps at each temperature: S5, 2 S3 and 4 S2

---

Heart of single atoms of Mg, Mg20:

Start (Å):
Mg (0.04, 1.91, -0.02); Mg (0.91, 3.74, 0.04); Mg (2.52, 4.66, 0.15); Mg (4.33, 4.52, -0.02); Mg (5.82, 3.20, -0.05); Mg (6.36, 1.44, 0.08); Mg (5.70, -0.09, -0.05); Mg (4.50, -1.78, -0.05); Mg (3.07, -3.07, 0.01); Mg (1.66, -4.43, 0.01); Mg (0.40, -5.89, 0.08); Mg (-1.58, -4.48, -0.09); Mg (-3.01, -3.26, 0.01); Mg (-4.63, -1.80, 0.05); Mg (-5.74, -0.47, -0.09); Mg (-6.33, 1.40, -0.01); Mg (-5.85, 3.21, -0.03); Mg (-4.41, 4.48, 0.04); Mg (-2.52, 4.67, 0.04); Mg (-0.83, 3.79, -0.07)

Relaxed: Mg20
Energy released: 7035 kJ/mol, ±2%

Heated to 2200 K, 1.5 ps at each temperature: Mg12 and 8 Mg

---

Snake of single atoms of Al, Cl and H, Al4H4Cl4:

Start (Å):
Cl (-0.09, 0.01, 0.04); H (0.90, 1.55, -0.00); Al (2.46, 2.42, 0.08); Cl (3.77, 1.29, 0.03); H (4.71, -0.24, -0.09); Al (5.88, -1.68, -0.03); Cl (7.32, -2.43, -0.05); H (8.58, -1.13, 0.15); Al (9.57, 0.50, -0.02); Cl (10.64, 1.89, 0.06); H (12.14, 2.34, -0.02); Al (13.42, 0.92, 0.08)

Relaxed: Al2HCl2, Al2H2Cl and HCl (hydrogen chloride)
Energy released: 19.8 eV, ±2%

Relaxed positions (Å):
Cl (2.82, 1.34, -1.29); H (3.29, 0.16, -1.10); Al (5.89, 3.40, -0.84); Cl (6.71, 1.17, -1.58); H (6.06, -0.52, 1.30); Al (5.24, -1.51, 0.00); Cl (7.41, -2.44, -0.14); H (8.11, -1.39, 2.75); Al (7.75, -0.73, 1.37); Cl (7.77, 3.21, 0.76); H (9.77, 1.54, -0.93); Al (8.48, 1.22, -0.08)

Heated to 2200 K, 1.5 ps at each temperature: AlH2Cl, Al2HCl, HCl (hydrogen chloride) and AlCl

---

Star of single atoms of C, C21:

Start (Å):
C 0.05 5.30 0.03
C -0.38 3.75 0.11
C -0.86 2.42 -0.02
C -1.33 0.95 -0.03
C -1.85 -0.57 -0.02
C -2.33 -2.02 -0.07
C -2.77 -3.44 -0.00
C -1.34 -2.91 0.08
C -0.24 -2.04 0.10
C 1.20 -1.05 0.02
C 2.36 -0.32 0.05
C 3.42 0.56 0.01
C 4.71 1.48 -0.01
C 2.20 1.65 0.06
C 0.74 1.58 -0.00
C -2.18 1.58 0.01
C -3.76 1.64 -0.08
C -3.43 0.54 0.02
C 1.27 -2.99 0.00
C 2.71 -3.87 0.07
C 2.41 -1.92 0.04

Relaxed: C21
Energy released: 3195 kJ/mol, ±2%

Relaxed positions (Å):
C (0.24, 5.40, -0.10); C (-0.15, 4.18, -0.06); C (-0.56, 2.91, -0.04); C (-1.05, 0.87, -0.01); C (-2.06, -0.23, -0.01); C (-1.92, -1.65, 0.01); C (-2.48, -2.98, 0.01); C (-1.09, -2.69, 0.02); C (0.35, -2.71, 0.04); C (0.92, -1.46, 0.03); C (2.25, -1.11, 0.07); C (2.47, 0.30, 0.08); C (2.96, 1.66, 0.12); C (1.58, 1.29, 0.06); C (0.16, 1.58, 0.01); C (-1.80, 2.15, -0.05); C (-3.13, 1.83, -0.06); C (-3.23, 0.53, -0.04); C (1.48, -3.50, 0.08); C (2.81, -3.69, 0.13); C (2.85, -2.35, 0.10)

---

Star of single atoms of Mg and O, Mg10O11:

Start (Å):
O 0.03 7.15 0.01
Mg -0.64 5.17 0.08
O -1.25 3.25 -0.02
Mg -1.95 1.30 -0.07
O -2.54 -0.72 -0.05
Mg -3.23 -2.60 0.00
O -3.83 -4.68 -0.00
Mg -1.84 -4.01 0.04
O -0.30 -2.89 -0.10
Mg 1.45 -1.60 0.04
O 3.12 -0.51 0.01
Mg 4.75 0.69 -0.02
O 6.29 1.93 -0.05
Mg 3.09 2.20 -0.02
O 1.08 2.11 -0.03
Mg -3.09 2.22 0.10
O -5.02 2.17 0.07
Mg -4.66 0.86 0.01
O 1.90 -4.10 0.00
Mg 3.49 -5.26 -0.06
O 3.06 -2.72 -0.06

Relaxed: Mg10O11
Energy released: 4038 kJ/mol, ±2%

---

Tree of single atoms of H and O, H6O6:

Start (Å):
O -0.06 -0.06 0.03
H -0.07 0.85 -0.04
O 0.08 1.92 -0.05
H -0.01 2.79 -0.10
O -0.02 3.86 0.01
H -0.14 4.70 -0.06
O -1.87 1.96 -0.01
H -1.16 1.60 0.04
O 1.11 1.71 -0.07
H 2.02 1.91 0.09
O -1.42 3.62 0.07
H 1.37 3.66 -0.02

Relaxed: H2O2, H2O, HO2 and HO
Energy released: 527 kcal/mol, ±2%